Heats of reaction, calculated (gas phase, 298.15 K, machine-learned potential, ±0.03 eV)

reaction,heat of reaction (eV),Gibbs energy of reaction (eV)
CC(=O)ON1CCN(C(N)=O)CC1 + ClCl -> NC(=O)N1CCN(OC(=O)CCl)CC1 + Cl,-0.969,-0.927
CC(=O)ON1CCN(C)CC1 + ClCl -> CN1CCN(OC(=O)CCl)CC1 + Cl,-1.023,-0.966
CC(=O)ON1CCN(C2CC2)CC1 + [H][H] -> CCCN1CCN(OC(C)=O)CC1,-1.423,-1.076
CC(=O)ON1CCN(C=O)CC1 + ClCl -> O=CN1CCN(OC(=O)CCl)CC1 + Cl,-0.975,-0.928
CC(=O)ON1CCN(CN)CC1 + C -> CC + NCN1CCN(OC=O)CC1,0.405,0.384
CC(=O)ON1CCN(CO)CC1 + C -> CC + O=CON1CCN(CO)CC1,0.429,0.392
CC(=O)ON1CCN(Cc2ccccc2)CC1 + ClCl -> CC(=O)ON1CCN(Cc2ccc(Cl)cc2)CC1 + Cl,-1.280,-1.248
CC(=O)ON1CCN(F)CC1 + C -> CC + O=CON1CCN(F)CC1,0.430,0.408